Computed conformers of CC(=O)N[C@H]1CCC[C@@H](/C=N/c2cccc(CCO)n2)C1 (gas phase, atoms numbered as in the SMILES, hydrogens last, from a machine-learned potential, ±0.4 kJ/mol)

{"conformer": "1", "shape": "C1-C2-N4-C5 175°; C2-N4-C5-C6 156°; C8-C9-C10-N11 -123°; C10-N11-C12-C13 -147°; C15-C16-C17-C18 137°; N4 on C5 equatorial; C10 on C9 equatorial; hydrogen bond O19-H···N20 1.98 Å", "energy_above_the_lowest_kj_per_mol": 0.00}
{"conformer": "2", "shape": "C1-C2-N4-C5 -10°; C2-N4-C5-C6 151°; C8-C9-C10-N11 -126°; C10-N11-C12-C13 -150°; C15-C16-C17-C18 142°; N4 on C5 equatorial; C10 on C9 equatorial; hydrogen bond O19-H···N20 1.99 Å", "energy_above_the_lowest_kj_per_mol": 10.92}
{"conformer": "3", "shape": "C1-C2-N4-C5 178°; C2-N4-C5-C6 156°; C8-C9-C10-N11 -109°; C10-N11-C12-C13 -53°; C15-C16-C17-C18 144°; N4 on C5 equatorial; C10 on C9 equatorial; hydrogen bond O19-H···N20 2.04 Å", "energy_above_the_lowest_kj_per_mol": 12.16}
{"conformer": "4", "shape": "C1-C2-N4-C5 11°; C2-N4-C5-C6 88°; C8-C9-C10-N11 -118°; C10-N11-C12-C13 154°; C15-C16-C17-C18 -113°; N4 on C5 equatorial; C10 on C9 equatorial", "energy_above_the_lowest_kj_per_mol": 23.27}
{"conformer": "5", "shape": "C1-C2-N4-C5 179°; C2-N4-C5-C6 77°; C8-C9-C10-N11 121°; C10-N11-C12-C13 -145°; C15-C16-C17-C18 -135°; hydrogen bond O19-H···N20 1.99 Å", "energy_above_the_lowest_kj_per_mol": 23.67}